Computed bonds broken and formed (gas phase, 298.15 K, bond dissociation enthalpies in kJ/mol, machine-learned potential, ±2 kJ/mol)

O=[N+]([O-])OCCCCl + hydrogen peroxide, OO -> O=[N+]([O-])OCCO + OCCl; broken C-C in O=[N+]([O-])OCCCCl 374.2, O-O in hydrogen peroxide, OO 209.5; formed C-O in O=[N+]([O-])OCCO 397.4, C-O in OCCl 395.7; ΔH 583.7 - 793.1 = -209.4 kJ/mol